Calculated enthalpies of isomers (gas phase, 298.15 K):

C9H7NO3 (±0.6 kcal/mol)

isomer                       enthalpy above the lowest of these (kcal/mol)
N#Cc1cccc(OCC(=O)O)c1        27.1
C#Cc1cccc(OC[N+](=O)[O-])c1  133.5
O=C(O)c1cccc2cc(O)[nH]c12    0.0

C13H13NO2 (±0.7 kcal/mol)

isomer                                        enthalpy above the lowest of these (kcal/mol)
Cc1ccc([C@H]2C=C[C@@H]([N+](=O)[O-])C=C2)cc1  64.5
CC(=O)Nc1ccc2cc(C3CC3)oc2c1                   0.0

C8H10N2O2S (±0.6 kcal/mol)

isomer                          enthalpy above the lowest of these (kcal/mol)
O=S(=O)(N[C@@H]1CN1)c1ccccc1    43.1
CSN(C(=O)O)c1ccc(N)cc1          0.0
CSc1cc(C(N)=O)ccc1NO            29.4
CC(=O)[C@@H]1Cc2[nH]c(CO)nc2S1  17.8
CS(=O)(=O)C/N=C/c1ccncc1        31.6
O=C(OC1CCCC1)c1cnns1            24.7
CS(=O)(=O)c1cnnc2c1CCC2         40.7
NS(=O)(=O)[C@@H]1Cc2ccccc2N1    7.0
CC(=O)NC/C(=N/O)c1cccs1         34.6
CS(=O)(=O)c1ccc(C2CC2)nn1       61.7
N=C(Cc1cccs1)OCC(N)=O           6.1
C=C(C)c1nccc(S(C)(=O)=O)n1      30.6

C7H13NO5S (±0.2 kcal/mol)

isomer                                 enthalpy above the lowest of these (kcal/mol)
CC(=O)N[C@@H]1CO[C@@H](OS(C)(=O)=O)C1  2.3
CC(=O)N[C@@H]1CO[C@H](OS(C)(=O)=O)C1   0.0